Calculated geometry and vibrations of CC(C)[C@@H]1CCC[C@H]2CCCC[C@@H]21, C13H24 (gas phase, Å, at the energy minimum):

37
CC(C)[C@@H]1CCC[C@H]2CCCC[C@@H]21 C13H24
H 0.10 2.95 1.29
H -0.77 1.30 3.15
C -1.23 1.04 2.19
C 0.38 0.05 -1.25
H 2.33 0.49 -0.38
C 1.47 -2.05 -0.20
H -1.29 1.20 -0.56
H 0.41 2.75 -1.06
H -2.94 0.07 3.09
H -1.81 1.91 1.88
C 1.68 -1.60 -2.64
C 1.20 2.30 -0.45
H -3.49 -1.32 1.09
H 1.56 2.06 1.66
H -1.21 -1.70 0.30
C 1.60 0.96 -1.05
H 2.65 -1.13 -2.49
H -0.07 0.33 -2.21
H 0.87 -1.99 0.70
C -2.17 -0.15 2.34
H -0.12 -1.99 -1.60
C -1.72 -0.80 -0.02
H 2.11 1.11 -2.01
H 1.86 -2.66 -2.84
C -2.80 -0.48 1.00
H 1.22 -1.16 -3.53
H -2.17 -1.02 -0.99
H 2.04 3.00 -0.46
H -1.61 -1.02 2.71
H 1.67 -3.11 -0.39
C 0.79 -1.43 -1.41
C 0.70 2.09 0.98
H 2.43 -1.57 0.01
H 0.52 0.01 1.53
C -0.71 0.35 -0.19
H -3.39 0.38 0.66
C -0.13 0.81 1.16

Frequencies (harmonic, cm-1): 52, 69, 126, 161, 211, 228, 236, 264, 279, 292, 316, 341, 362, 390, 414, 428, 450, 510, 538, 590, 654, 719, 794, 816, 863, 866, 893, 897, 909, 919, 934, 966, 974, 1002, 1006, 1024, 1050, 1069, 1077, 1088, 1114, 1123, 1131, 1149, 1160, 1173, 1199, 1214, 1220, 1264, 1272, 1274, 1307, 1318, 1323, 1334, 1345, 1350, 1367, 1371, 1375, 1377, 1384, 1387, 1390, 1394, 1403, 1407, 1409, 1425, 1485, 1489, 1492, 1494, 1495, 1498, 1505, 1508, 1512, 1514, 1520, 2968, 2993, 3001, 3014, 3018, 3020, 3023, 3025, 3027, 3028, 3032, 3040, 3041, 3057, 3064, 3067, 3072, 3079, 3081, 3084, 3102, 3104, 3108, 3125
Zero-point energy: 219.3 kcal/mol
Entropy at 298.15 K (vibrations below 60 cm^-1 counted as 60): 460.3 J/(mol K)
Rotational constants (GHz): 1.105, 0.641, 0.483